## Tautomeric equilibria, calculated (gas phase, 298.15 K, ±0.02 eV)

{"tautomer_a": "C#Cc1c[nH]c(C(N)=O)n1", "tautomer_b": "C#Cc1cnc(C(=N)O)[nH]1", "delta_h_a_to_b_ev": 0.525, "delta_g_a_to_b_ev": 0.545, "b_at_equilibrium": "<1"}
{"tautomer_a": "C#Cc1c[nH]c(C(N)=O)n1", "tautomer_b": "C#Cc1cnc(C(N)=O)[nH]1", "delta_h_a_to_b_ev": -0.015, "delta_g_a_to_b_ev": -0.018, "b_at_equilibrium": 66}
{"tautomer_a": "C#Cc1c[nH]c(C(N)=O)n1", "tautomer_b": "C#CC1=NC(=C(N)O)N=C1", "delta_h_a_to_b_ev": 0.797, "delta_g_a_to_b_ev": 0.811, "b_at_equilibrium": "<1"}
{"tautomer_a": "C#Cc1c[nH]c(C(N)=O)n1", "tautomer_b": "C#CC1=NC(C(=N)O)N=C1", "delta_h_a_to_b_ev": 1.684, "delta_g_a_to_b_ev": 1.684, "b_at_equilibrium": "<1"}